Reaction thermochemistry, computed (isolated molecules, 298.15 K, ±0.03 eV)

reaction,type,ΔH (eV),ΔG (eV)
CC(C)c1ccc(Cc2ccccc2)s1 + ClCl ⇌ CC(C)c1ccc(C(Cl)c2ccccc2)s1 + Cl,chlorination of a saturated carbon,-1.208,-1.180
CCc1ccc(C(=O)O)s1 + ClCl ⇌ CCc1cc(Cl)c(C(=O)O)s1 + Cl,chlorination of the aromatic ring,-1.103,-1.081
CCc1ccc(C=O)s1 + OO ⇌ CCc1ccc(C(=O)O)s1 + O,oxidation of the C(=O)-H group with hydrogen peroxide,-3.737,-3.679
CCc1ccc(F)s1 + O[N+](=O)[O-] ⇌ CCc1sc(F)cc1[N+](=O)[O-] + O,nitration of the aromatic ring with nitric acid,-1.242,-1.162